Bond dissociation enthalpies, calculated (isolated molecules, 298.15 K, machine-learned potential, ±0.02 eV)

NC(=O)CC(=O)c1cccc(S)c1

bond: radicals formed, bond dissociation enthalpy (eV)
C-N: [NH2] + O=[C]CC(=O)c1cccc(S)c1, 4.399
C-C: N[C]=O + [CH2]C(=O)c1cccc(S)c1, 3.574
C-C: [CH2]C(N)=O + O=[C]c1cccc(S)c1, 3.550
C-C: NC(=O)C[C]=O + Sc1c[c]ccc1, 4.307
C-S: NC(=O)CC(=O)c1c[c]ccc1 + [SH], 3.808
N-H: [NH]C(=O)CC(=O)c1cccc(S)c1 + [H], 4.994
C-H: NC(=O)[CH]C(=O)c1cccc(S)c1 + [H], 3.961
C-H: NC(=O)CC(=O)c1[c]ccc(S)c1 + [H], 4.897
C-H: NC(=O)CC(=O)c1c[c]cc(S)c1 + [H], 4.893
C-H: NC(=O)CC(=O)c1cc[c]c(S)c1 + [H], 4.920
S-H: NC(=O)CC(=O)c1cccc([S])c1 + [H], 3.541
C-H: NC(=O)CC(=O)c1[c]c(S)ccc1 + [H], 4.879

C=CC(SC=CCCl)c1ccc(OC)cc1

C-C: [CH]=C + COc1ccc([CH]SC=CCCl)cc1, 3.675
C-S: C=C[CH]c1ccc(OC)cc1 + [S]C=CCCl, 2.011
C-S: C=CC([S])c1ccc(OC)cc1 + [CH]=CCCl, 3.795
C-C: [CH]=CSC(C=C)c1ccc(OC)cc1 + [CH2]Cl, 4.320
C-Cl: [CH2]C=CSC(C=C)c1ccc(OC)cc1 + [Cl], 2.900
C-C: C=C[CH]SC=CCCl + COc1cc[c]cc1, 3.734
C-O: C=CC(SC=CCCl)c1cc[c]cc1 + C[O], 4.429
C-O: C=CC(SC=CCCl)c1ccc([O])cc1 + [CH3], 2.820
C-H: [CH]=CC(SC=CCCl)c1ccc(OC)cc1 + [H], 4.839
C-H: C=[C]C(SC=CCCl)c1ccc(OC)cc1 + [H], 4.650
C-H: C=C[C](SC=CCCl)c1ccc(OC)cc1 + [H], 3.321
C-H: C=CC(S[C]=CCCl)c1ccc(OC)cc1 + [H], 4.503
C-H: C=CC(SC=[C]CCl)c1ccc(OC)cc1 + [H], 4.765
C-H: C=CC(SC=C[CH]Cl)c1ccc(OC)cc1 + [H], 3.542
C-H: C=CC(SC=CCCl)c1[c]cc(OC)cc1 + [H], 4.889
C-H: C=CC(SC=CCCl)c1c[c]c(OC)cc1 + [H], 4.886
C-H: [CH2]Oc1ccc(C(C=C)SC=CCCl)cc1 + [H], 4.236

C=CC1OC(CCO)CCC1Cl

C-C: [CH]=C + OCCC1CCC(Cl)[CH]O1, 4.242
C-C: C=CC1O[CH]CCC1Cl + [CH2]CO, 3.967
C-C: [CH2]C1CCC(Cl)C(C=C)O1 + [CH2]O, 3.881
C-O: [CH2]CC1CCC(Cl)C(C=C)O1 + [OH], 4.173
C-Cl: C=CC1[CH]CCC(CCO)O1 + [Cl], 3.750
C-H: [CH]=CC1OC(CCO)CCC1Cl + [H], 4.911
C-H: C=[C]C1OC(CCO)CCC1Cl + [H], 4.803
C-H: C=C[C]1OC(CCO)CCC1Cl + [H], 3.602
C-H: C=CC1O[C](CCO)CCC1Cl + [H], 4.234
C-H: C=CC1OC([CH]CO)CCC1Cl + [H], 4.435
C-H: C=CC1OC(C[CH]O)CCC1Cl + [H], 4.158
O-H: C=CC1OC(CC[O])CCC1Cl + [H], 4.648
C-H: C=CC1OC(CCO)[CH]CC1Cl + [H], 4.424
C-H: C=CC1OC(CCO)C[CH]C1Cl + [H], 4.345
C-H: C=CC1OC(CCO)CC[C]1Cl + [H], 4.274

CCC(O)CC(=O)CF

C-C: [CH3] + [CH2]C(O)CC(=O)CF, 3.943
C-C: [CH2]C + O=C(CF)C[CH]O, 3.756
C-O: CC[CH]CC(=O)CF + [OH], 4.260
C-C: CC[CH]O + [CH2]C(=O)CF, 3.588
C-C: [CH2]C(O)CC + O=[C]CF, 3.825
C-C: CCC(O)C[C]=O + [CH2]F, 3.645
C-F: [CH2]C(=O)CC(O)CC + [F], 4.513
C-H: [CH2]CC(O)CC(=O)CF + [H], 4.400
C-H: C[CH]C(O)CC(=O)CF + [H], 4.342
C-H: CC[C](O)CC(=O)CF + [H], 4.093
O-H: CCC([O])CC(=O)CF + [H], 4.687
C-H: CCC(O)[CH]C(=O)CF + [H], 4.048
C-H: CCC(O)CC(=O)[CH]F + [H], 3.939

CC(=O)NCCCS

C-C: [CH3] + O=[C]NCCCS, 3.831
C-N: C[C]=O + [NH]CCCS, 4.203
C-N: CC([NH])=O + [CH2]CCS, 4.182
C-C: [CH2]NC(C)=O + [CH2]CS, 3.608
C-C: [CH2]CNC(C)=O + [CH2]S, 3.676
C-S: [CH2]CCNC(C)=O + [SH], 3.271
C-H: [CH2]C(=O)NCCCS + [H], 4.220
N-H: CC(=O)[N]CCCS + [H], 4.644
C-H: CC(=O)N[CH]CCS + [H], 4.025
C-H: CC(=O)NC[CH]CS + [H], 4.216
C-H: CC(=O)NCC[CH]S + [H], 4.054
S-H: CC(=O)NCCC[S] + [H], 3.788

CC(=O)Nc1ccc2ccc(S(C)(=O)=O)cc2n1

C-C: [CH3] + CS(=O)(=O)c1ccc2ccc(N[C]=O)nc2c1, 3.865
C-N: C[C]=O + CS(=O)(=O)c1ccc2ccc([NH])nc2c1, 3.829
C-N: CC([NH])=O + CS(=O)(=O)c1ccc2cc[c]nc2c1, 4.813
C-S: CC(=O)Nc1ccc2cc[c]cc2n1 + C[S](=O)=O, 3.584
C-S: CC(=O)Nc1ccc2ccc([S](=O)=O)cc2n1 + [CH3], 3.114
C-H: [CH2]C(=O)Nc1ccc2ccc(S(C)(=O)=O)cc2n1 + [H], 4.250
N-H: CC(=O)[N]c1ccc2ccc(S(C)(=O)=O)cc2n1 + [H], 4.587
C-H: CC(=O)Nc1[c]cc2ccc(S(C)(=O)=O)cc2n1 + [H], 4.941
C-H: CC(=O)Nc1c[c]c2ccc(S(C)(=O)=O)cc2n1 + [H], 4.904
C-H: CC(=O)Nc1ccc2[c]cc(S(C)(=O)=O)cc2n1 + [H], 4.912
C-H: CC(=O)Nc1ccc2c[c]c(S(C)(=O)=O)cc2n1 + [H], 4.981
C-H: [CH2]S(=O)(=O)c1ccc2ccc(NC(C)=O)nc2c1 + [H], 4.524
C-H: CC(=O)Nc1ccc2ccc(S(C)(=O)=O)[c]c2n1 + [H], 5.051

C#CCC=[N+]=[N-]

C-C: [C]#C + [CH2]C=[N+]=[N-], 4.545
C-C: C#C[CH2] + [CH]=[N+]=[N-], 3.168
C-H: [C]#CCC=[N+]=[N-] + [H], 5.761
C-H: C#C[CH]C=[N+]=[N-] + [H], 3.197
C-H: C#CC[C]=[N+]=[N-] + [H], 4.137